Deprotonation enthalpies (computed, isolated molecules, 298.15 K, ±0.5 kcal/mol)

OCCC1CCSN1

ion formed: atom; deprotonation enthalpy (kcal/mol)
- OCCC1CCS[N-]1: N; 363.7
- [O-]CCC1CCSN1: O; 369.6

OCCC1CNCOC1

- [O-]CCC1CNCOC1: O; 367.7
- OCCC1C[N-]COC1: N; 372.6

OCCC1COC1

- [O-]CCC1COC1: O; 369.9